Computed forces (±0.009 eV/Å), one bond to hydrogen stretched or pressed. Atoms in the order of the SMILES, hydrogens last

| molecule | bond | relaxed length (Å) | length (Å) | force on H, away from its neighbour (eV/Å) | energy above the relaxed shape (eV) |
| --- | --- | --- | --- | --- | --- |
| CS(=O)(=O)C/N=C\CN | C7–H15 | 1.087 | 0.957 | 6.432 | 0.367 |
| CC(=O)N/C=C/C=N/OC(C)=O | C11–H22 | 1.084 | 0.997 | 3.826 | 0.152 |
| F[C@@H](Br)CCc1cccs1 | C8–H17 | 1.080 | 0.993 | 3.891 | 0.153 |